## Computed conformers (isolated molecules, atoms numbered as in the SMILES, hydrogens last, machine-learned potential, ±0.1 kcal/mol)

### O=CCNc1cccc(O)c1

conformer,shape,energy above the lowest (kcal/mol)
1,O1-C2-C3-N4 -6°; C2-C3-N4-C5 162°; C3-N4-C5-C6 -164°; C8-C9-O10-H19 0°,0.00
2,O1-C2-C3-N4 6°; C2-C3-N4-C5 -162°; C3-N4-C5-C6 -19°; C8-C9-O10-H19 0°,0.29
3,O1-C2-C3-N4 6°; C2-C3-N4-C5 -159°; C3-N4-C5-C6 -19°; C8-C9-O10-H19 -180°,0.46
4,O1-C2-C3-N4 7°; C2-C3-N4-C5 -159°; C3-N4-C5-C6 162°; C8-C9-O10-H19 180°,0.70
5,O1-C2-C3-N4 -147°; C2-C3-N4-C5 81°; C3-N4-C5-C6 165°; C8-C9-O10-H19 179°,1.81

### C=C[C@H](OC/C=C/CC(=O)O)c1ccc(N)cc1

conformer,shape,energy above the lowest (kcal/mol)
1,C1-C2-C3-O4 -124°; C2-C3-O4-C5 167°; C3-O4-C5-C6 90°; O4-C5-C6-C7 -129°; C6-C7-C8-C9 -111°,0.00
2,C1-C2-C3-O4 -123°; C2-C3-O4-C5 64°; C3-O4-C5-C6 65°; O4-C5-C6-C7 -117°; C6-C7-C8-C9 -118°,2.80
3,C1-C2-C3-O4 -119°; C2-C3-O4-C5 162°; C3-O4-C5-C6 -78°; O4-C5-C6-C7 -8°; C6-C7-C8-C9 -120°,2.98
4,C1-C2-C3-O4 1°; C2-C3-O4-C5 176°; C3-O4-C5-C6 -66°; O4-C5-C6-C7 123°; C6-C7-C8-C9 -119°,3.62
5,C1-C2-C3-O4 -124°; C2-C3-O4-C5 170°; C3-O4-C5-C6 176°; O4-C5-C6-C7 -123°; C6-C7-C8-C9 -131°,4.24

### C=C(CO/C=C/C)CC(=O)O

conformer,shape,energy above the lowest (kcal/mol)
1,C1-C2-C3-O4 127°; C2-C3-O4-C5 178°; C3-O4-C5-C6 -1°; C1-C2-C8-C9 116°; C2-C8-C9-O10 -1°,0.00
2,C1-C2-C3-O4 -147°; C2-C3-O4-C5 73°; C3-O4-C5-C6 -2°; C1-C2-C8-C9 -120°; C2-C8-C9-O10 9°,0.22
3,C1-C2-C3-O4 4°; C2-C3-O4-C5 84°; C3-O4-C5-C6 -6°; C1-C2-C8-C9 -110°; C2-C8-C9-O10 -2°,0.52
4,C1-C2-C3-O4 3°; C2-C3-O4-C5 -179°; C3-O4-C5-C6 0°; C1-C2-C8-C9 113°; C2-C8-C9-O10 5°,1.01